C50 fullerenes with a closed shell (from a machine-learned potential, ±4 kcal/mol), computed:

cage,pairs of pentagons that share an edge,roundness (shortest over longest axis),energy above the lowest C50 cage with a closed shell (kcal/mol)
C50 no. 68,10,0.70,108.3
C50 no. 96,10,0.68,109.3
C50 no. 158,10,0.82,90.7
C50 no. 63,11,0.67,145.2
C50 no. 266,6,0.91,9.9
C50 no. 219,8,0.80,70.3
C50 no. 191,9,0.77,95.0
C50 no. 108,9,0.72,77.5
C50 no. 193,9,0.73,97.3
C50 no. 64,11,0.67,144.6
C50 no. 122,9,0.71,93.6
C50 no. 12,13,0.60,177.1
C50 no. 132,10,0.73,99.9
C50 no. 247,8,0.84,59.7
C50 no. 112,10,0.72,115.7
C50 no. 116,11,0.68,133.2
C50 no. 229,8,0.71,85.5
C50 no. 39,10,0.71,107.5
C50 no. 37,11,0.68,126.1
C50 no. 92,11,0.69,123.1
C50 no. 217,8,0.80,71.3
C50 no. 78,12,0.59,170.6
C50 no. 245,8,0.78,81.3
C50 no. 212,9,0.69,110.8
C50 no. 72,10,0.71,104.9
C50 no. 22,12,0.59,161.3
C50 no. 187,9,0.85,76.3
C50 no. 88,9,0.69,87.4
C50 no. 140,11,0.66,159.7
C50 no. 104,8,0.74,76.9

---

C54 fullerenes with a closed shell (machine-learned potential, ±0.17 eV):

cage,pairs of pentagons that share an edge,roundness (shortest over longest axis),energy above the lowest C54 cage with a closed shell (eV)
C54 no. 539,6,0.86,1.35
C54 no. 327,8,0.75,3.84
C54 no. 215,9,0.70,3.99
C54 no. 330,8,0.72,4.20
C54 no. 53,10,0.68,5.22
C54 no. 187,10,0.63,5.93
C54 no. 126,12,0.55,7.81
C54 no. 20,13,0.54,8.55

---

Isomers of C50 with a closed shell (machine-learned potential, ±0.17 eV):

cage,pairs of pentagons that share an edge,roundness (shortest over longest axis),energy above the lowest C50 cage with a closed shell (eV)
C50 no. 263,6,0.89,0.54
C50 no. 268,7,0.86,1.44
C50 no. 221,7,0.83,2.19
C50 no. 202,8,0.81,2.49
C50 no. 256,8,0.76,2.78
C50 no. 255,8,0.79,2.88
C50 no. 251,8,0.87,3.03
C50 no. 170,8,0.75,3.11
C50 no. 216,8,0.74,3.16
C50 no. 224,8,0.74,3.16
C50 no. 114,9,0.76,3.25
C50 no. 109,9,0.72,3.89
C50 no. 215,9,0.72,4.19
C50 no. 121,9,0.70,4.29
C50 no. 70,10,0.73,4.46
C50 no. 47,10,0.71,4.95
C50 no. 185,10,0.82,5.14
C50 no. 74,10,0.63,5.14
C50 no. 49,10,0.71,5.16
C50 no. 131,11,0.71,5.78
C50 no. 81,11,0.65,5.84
C50 no. 65,11,0.68,5.87
C50 no. 155,11,0.72,5.95
C50 no. 30,11,0.64,6.05
C50 no. 164,10,0.67,6.10
C50 no. 94,11,0.64,6.23
C50 no. 8,12,0.61,6.34
C50 no. 38,12,0.66,6.66
C50 no. 9,13,0.61,6.94
C50 no. 17,13,0.57,7.55